Relaxed molecules, calculated positions (Å). Atoms in the order of the SMILES, hydrogens last

atom x y z
C1 1.964 2.113 1.998
C2 0.977 1.213 2.102
C3 0.368 0.644 0.919
C4 -0.640 -0.255 0.901
C5 -1.174 -0.810 -0.353
O6 -2.082 -1.615 -0.385
C7 -0.584 -0.334 -1.682
O8 -0.479 0.824 -1.997
O9 -0.257 -1.369 -2.446
C10 0.227 -1.019 -3.750
C11 -1.277 -0.782 2.156
F12 -0.348 -1.404 2.935
F13 -1.784 0.240 2.901
H14 2.425 2.543 2.874
H15 2.327 2.435 1.032
H16 0.622 0.903 3.074
H17 0.760 0.990 -0.029
H18 0.470 -1.959 -4.229
H19 1.106 -0.386 -3.667
H20 -0.545 -0.491 -4.302
H21 -2.076 -1.485 1.947

SMILES: C=C/C=C(/C(=O)C(=O)OC)C(F)F


atom x y z
C1 -0.422 -0.272 -0.639
C2 -1.232 -0.587 0.517
C3 -1.746 -1.799 0.821
C4 -1.496 -3.052 0.127
C5 -0.396 -3.483 -0.579
C6 -0.533 -4.806 -1.072
C7 -1.729 -5.371 -0.730
S8 -2.688 -4.299 0.191
C9 0.278 0.870 -0.819
C10 0.412 1.947 0.139
C11 1.122 3.059 -0.108
C12 1.285 4.140 0.871
C13 2.467 5.007 0.853
O14 1.220 5.479 0.351
H15 -0.408 -1.003 -1.438
H16 -1.488 0.227 1.183
H17 -2.412 -1.861 1.673
H18 0.494 -2.887 -0.699
H19 0.225 -5.319 -1.644
H20 -2.092 -6.355 -0.972
H21 0.804 1.003 -1.756
H22 -0.071 1.844 1.104
H23 1.612 3.196 -1.065
H24 0.767 4.012 1.816
H25 2.798 5.471 1.774
H26 3.228 4.838 0.102

SMILES: C(/C=C\c1cccs1)=C/C=C/[C@H]1CO1


atom x y z
N1 -0.130 -4.329 -1.432
C2 0.050 -3.055 -0.893
C3 -0.502 -2.722 0.345
C4 -0.365 -1.437 0.853
C5 0.314 -0.450 0.141
C6 0.385 0.944 0.681
N7 1.539 1.752 0.257
C8 0.794 2.809 -0.185
O9 1.075 3.936 -0.509
C10 -0.514 2.034 0.020
C11 -1.512 2.748 0.904
O12 -0.897 3.299 2.057
C13 0.862 -0.787 -1.095
C14 0.737 -2.070 -1.606
H15 0.577 -4.604 -2.093
H16 -0.287 -5.050 -0.747
H17 -1.038 -3.473 0.910
H18 -0.791 -1.201 1.819
H19 0.257 0.950 1.764
H20 2.494 1.739 0.579
H21 -0.969 1.697 -0.911
H22 -2.021 3.523 0.326
H23 -2.264 2.048 1.265
H24 -0.367 4.049 1.773
H25 1.401 -0.037 -1.660
H26 1.171 -2.313 -2.567

SMILES: Nc1ccc([C@H]2NC(=O)[C@@H]2CO)cc1


atom x y z
C1 -1.549 -2.474 -0.630
C2 -1.092 -1.391 -0.893
C3 -0.558 -0.061 -1.224
O4 -1.499 0.703 -1.956
C5 0.678 -0.234 -2.032
N6 1.641 -0.345 -2.663
C7 -0.238 0.746 0.036
C8 0.805 0.108 0.939
C9 1.065 0.961 2.171
H10 -1.950 -3.428 -0.397
H11 -1.801 0.179 -2.705
H12 0.090 1.731 -0.298
H13 -1.184 0.872 0.565
H14 0.464 -0.885 1.240
H15 1.734 -0.031 0.384
H16 1.432 1.949 1.891
H17 1.809 0.499 2.817
H18 0.153 1.098 2.752

SMILES: C#C[C@](O)(C#N)CCC